**Geometry, computed (isolated molecules, Å, at the energy minimum)**

46
C17H25NOS2
C -2.148 0.871 2.661
H -1.960 0.095 3.403
H 0.083 3.014 -0.589
H 5.990 -1.455 -3.460
C -4.651 -0.742 3.702
H 1.770 -1.142 -3.494
H 2.120 -1.122 -1.145
C 0.098 2.181 0.103
H 0.086 -0.703 2.549
H 4.017 1.245 -1.487
C 1.211 0.262 0.993
H 1.337 0.457 -2.897
H 2.030 -0.439 1.042
C -3.407 0.538 1.853
H 5.597 0.131 -2.812
H -5.532 0.385 2.106
H 3.657 0.405 0.017
C -0.936 1.018 1.788
S -3.033 -2.226 2.009
C 2.177 -0.216 -3.081
N -0.940 2.040 0.916
H -4.124 -0.865 0.377
H 4.931 -0.019 -5.193
C 2.829 -0.544 -1.740
H -5.408 -2.199 2.295
C 5.166 -0.788 -3.212
C -3.248 -0.730 1.016
H -2.320 1.811 3.190
C -4.558 -2.073 2.969
H 3.942 -1.434 -4.846
H -3.826 -0.666 4.411
S 4.250 -1.657 -1.913
C 3.126 0.411 -4.098
C 0.120 0.118 1.846
C 3.247 0.694 -0.952
H -4.741 1.376 3.317
C 4.308 -0.492 -4.431
C -4.647 0.450 2.746
H -5.575 -0.725 4.285
O 2.183 1.626 -0.795
H -4.558 -2.909 3.667
C 1.202 1.322 0.096
H 2.568 0.632 -5.008
H -2.372 -0.667 0.371
H 3.494 1.371 -3.724
H -3.553 1.361 1.148

Structure: c1cc(C[C@@H]2CCCSC2)ncc1OC[C@H]1CCCCS1